# Computed effects of one substituent (gas phase, 298.15 K, ±0.5 kcal/mol)

## Bond dissociation enthalpy

substituent	molecule	product	bond dissociation enthalpy (kcal/mol)
ethynyl	C#Cc1ccccc1C	C#Cc1ccc[c]c1C + [H]	112.7
formyl	Cc1ccccc1C=O	Cc1[c]cccc1C=O + [H]	112.8
hydroxymethyl	Cc1ccccc1CO	Cc1[c]cccc1CO + [H]	112.5
hydroxy	Cc1ccccc1O	Cc1[c]cccc1O + [H]	112.6
benzyl	Cc1ccccc1Cc1ccccc1	Cc1[c]cccc1Cc1ccccc1 + [H]	112.4
trifluoromethyl	Cc1ccccc1C(F)(F)F	Cc1[c]cccc1C(F)(F)F + [H]	113.0
carboxy	Cc1ccccc1C(=O)O	Cc1[c]cccc1C(=O)O + [H]	112.8
mercapto	Cc1ccccc1S	Cc1[c]cccc1S + [H]	111.9
cyclopropyl	Cc1ccccc1C1CC1	Cc1[c]cccc1C1CC1 + [H]	112.3
methoxy	COc1ccccc1C	COc1ccc[c]c1C + [H]	112.5
H	Cc1ccccc1 (toluene)	Cc1[c]cccc1 + [H]	112.4
acetamido	CC(=O)Nc1ccccc1C	CC(=O)Nc1ccc[c]c1C + [H]	112.5

substituent	molecule	product	bond dissociation enthalpy (kcal/mol)
methoxycarbonyl	COC(=O)N1CCC(S(C)(=O)=O)C1	COC(=O)N1[CH]C(S(C)(=O)=O)CC1 + [H]	89.2
phenyl	CS(=O)(=O)C1CCN(c2ccccc2)C1	CS(=O)(=O)C1[CH]N(c2ccccc2)CC1 + [H]	86.5
vinyl	C=CN1CCC(S(C)(=O)=O)C1	C=CN1[CH]C(S(C)(=O)=O)CC1 + [H]	86.8
carboxy	CS(=O)(=O)C1CCN(C(=O)O)C1	CS(=O)(=O)C1[CH]N(C(=O)O)CC1 + [H]	89.7
cyclopropyl	CS(=O)(=O)C1CCN(C2CC2)C1	CS(=O)(=O)C1[CH]N(C2CC2)CC1 + [H]	89.1
benzyl	CS(=O)(=O)C1CCN(Cc2ccccc2)C1	CS(=O)(=O)C1[CH]N(Cc2ccccc2)CC1 + [H]	90.6
mercapto	CS(=O)(=O)C1CCN(S)C1	CS(=O)(=O)C1[CH]N(S)CC1 + [H]	89.5
cyano	CS(=O)(=O)C1CCN(C#N)C1	CS(=O)(=O)C1[CH]N(C#N)CC1 + [H]	90.1
aminomethyl	CS(=O)(=O)C1CCN(CN)C1	CS(=O)(=O)C1[CH]N(CN)CC1 + [H]	87.8
methoxy	CON1CCC(S(C)(=O)=O)C1	CON1[CH]C(S(C)(=O)=O)CC1 + [H]	92.8
carbamoyl	CS(=O)(=O)C1CCN(C(N)=O)C1	CS(=O)(=O)C1[CH]N(C(N)=O)CC1 + [H]	89.5
nitro	CS(=O)(=O)C1CCN([N+](=O)[O-])C1	CS(=O)(=O)C1[CH]N([N+](=O)[O-])CC1 + [H]	92.3

## Proton affinity

substituent	molecule	product	proton affinity (kcal/mol)
aminomethyl	NCC1CC(=O)N(F)C1	NCC1CC(=[OH+])N(F)C1	209.1
carbamoyl	NC(=O)C1CC(=O)N(F)C1	NC(=O)C1CC(=[OH+])N(F)C1	206.0
cyclopropyl	O=C1CC(C2CC2)CN1F	[OH+]=C1CC(C2CC2)CN1F	207.0
ethynyl	C#CC1CC(=O)N(F)C1	C#CC1CC(=[OH+])N(F)C1	202.5
hydroxy	O=C1CC(O)CN1F	OC1CC(=[OH+])N(F)C1	204.3
tert-butyl	CC(C)(C)C1CC(=O)N(F)C1	CC(C)(C)C1CC(=[OH+])N(F)C1	208.3
methoxy	COC1CC(=O)N(F)C1	COC1CC(=[OH+])N(F)C1	206.1
benzyl	O=C1CC(Cc2ccccc2)CN1F	[OH+]=C1CC(Cc2ccccc2)CN1F	209.6
hydroxymethyl	O=C1CC(CO)CN1F	OCC1CC(=[OH+])N(F)C1	209.9
H	O=C1CCCN1F	[OH+]=C1CCCN1F	204.2
mercapto	O=C1CC(S)CN1F	[OH+]=C1CC(S)CN1F	201.9
carboxy	O=C(O)C1CC(=O)N(F)C1	O=C(O)C1CC(=[OH+])N(F)C1	202.0